A distorted molecule: calculated positions (Å) and forces (eV/Å, ±0.009); atoms in the order of the SMILES, hydrogens last

**COC(=O)c1ccc(C)o1**

Energy above the relaxed shape: 1.840 eV

Positions:
C1 2.122 -2.565 -1.448
O2 1.113 -1.469 -1.079
C3 1.408 -1.039 0.285
O4 2.140 -1.447 0.976
C5 0.433 -0.008 0.611
C6 0.154 0.616 1.777
C7 -0.885 1.478 1.605
C8 -1.334 1.378 0.311
C9 -2.419 1.847 -0.533
O10 -0.564 0.421 -0.352
H11 3.087 -2.063 -1.354
H12 1.746 -2.694 -2.515
H13 1.981 -3.363 -0.787
H14 0.868 0.517 2.668
H15 -1.334 2.200 2.234
H16 -2.134 2.408 -1.374
H17 -3.207 1.102 -0.781
H18 -2.970 2.593 0.077

Forces:
C1 -2.163 3.538 -2.011
O2 2.221 -0.868 2.286
C3 -10.172 4.366 -10.137
O4 9.286 -5.176 7.814
C5 -2.634 1.079 -1.732
C6 3.883 -1.141 2.205
C7 -2.546 1.833 -1.406
C8 1.921 -2.696 -0.783
C9 -2.617 1.049 1.899
O10 1.453 -0.024 1.976
H11 0.040 -0.644 -0.294
H12 1.155 -0.487 1.462
H13 -0.031 -1.311 0.639
H14 -1.513 0.124 -1.344
H15 -0.058 0.259 0.937
H16 0.703 0.247 -1.312
H17 0.951 0.145 0.023
H18 0.120 -0.291 -0.223